Calculated heats of reaction (isolated molecules, 298.15 K, ±0.8 kcal/mol)

{"reaction": "COc1c(CN)cccc1N(C)C + ClCl (chlorine) -> CN(C)c1cccc(CN)c1OCCl + Cl (hydrogen chloride)", "heat_of_reaction_kcal_per_mol": -31.1}
{"reaction": "COc1c(CN)cccc1N(C)C + C (methane) -> CN (methylamine) + COc1c(C)cccc1N(C)C", "heat_of_reaction_kcal_per_mol": 4.8}